## Computed conformers (gas phase, atoms numbered as in the SMILES, hydrogens last, from a machine-learned potential, ±0.004 eV)

### O=CC[C@@H](CBr)C(F)F

conformer  shape                                                                     relative energy (eV)
1          O1-C2-C3-C4 4°; C2-C3-C4-C5 66°; C3-C4-C5-Br6 60°; C3-C4-C7-F8 176°       0.000
2          O1-C2-C3-C4 1°; C2-C3-C4-C5 168°; C3-C4-C5-Br6 -67°; C3-C4-C7-F8 -64°     0.023
3          O1-C2-C3-C4 -3°; C2-C3-C4-C5 -62°; C3-C4-C5-Br6 -62°; C3-C4-C7-F8 52°     0.031
4          O1-C2-C3-C4 4°; C2-C3-C4-C5 67°; C3-C4-C5-Br6 56°; C3-C4-C7-F8 68°        0.084
5          O1-C2-C3-C4 -19°; C2-C3-C4-C5 147°; C3-C4-C5-Br6 -176°; C3-C4-C7-F8 -66°  0.096

### O=CC[C@@H](CBr)C1CC1

conformer  shape                                                                   relative energy (eV)
1          O1-C2-C3-C4 5°; C2-C3-C4-C5 65°; C3-C4-C5-Br6 61°; C3-C4-C7-C8 84°      0.000
2          O1-C2-C3-C4 -13°; C2-C3-C4-C5 153°; C3-C4-C5-Br6 61°; C3-C4-C7-C8 86°   0.048
3          O1-C2-C3-C4 -93°; C2-C3-C4-C5 174°; C3-C4-C5-Br6 64°; C3-C4-C7-C8 158°  0.085
4          O1-C2-C3-C4 2°; C2-C3-C4-C5 71°; C3-C4-C5-Br6 -173°; C3-C4-C7-C8 76°    0.088
5          O1-C2-C3-C4 2°; C2-C3-C4-C5 70°; C3-C4-C5-Br6 64°; C3-C4-C7-C8 47°      0.104

### O=CC[C@@H](CC(=O)O)C[C@H]1CO1

conformer  shape                                                                                     relative energy (eV)
1          O1-C2-C3-C4 13°; C2-C3-C4-C5 84°; C3-C4-C5-C6 -55°; C4-C5-C6-O7 86°; C5-C6-O8-H19 174°    0.000
2          O1-C2-C3-C4 2°; C2-C3-C4-C5 -63°; C3-C4-C5-C6 -64°; C4-C5-C6-O7 -3°; C5-C6-O8-H19 179°    0.007
3          O1-C2-C3-C4 -4°; C2-C3-C4-C5 165°; C3-C4-C5-C6 -67°; C4-C5-C6-O7 -7°; C5-C6-O8-H19 179°   0.013
4          O1-C2-C3-C4 3°; C2-C3-C4-C5 -62°; C3-C4-C5-C6 -65°; C4-C5-C6-O7 -6°; C5-C6-O8-H19 179°    0.015
5          O1-C2-C3-C4 3°; C2-C3-C4-C5 -60°; C3-C4-C5-C6 -153°; C4-C5-C6-O7 28°; C5-C6-O8-H19 -177°  0.028

### O=CC[C@@H](CC(=O)O)Cc1ccc([N+](=O)[O-])cc1

conformer  shape                                                                                    relative energy (eV)
1          O1-C2-C3-C4 2°; C2-C3-C4-C5 69°; C3-C4-C5-C6 -168°; C4-C5-C6-O7 11°; C5-C6-O8-H25 -178°  0.000
2          O1-C2-C3-C4 3°; C2-C3-C4-C5 67°; C3-C4-C5-C6 64°; C4-C5-C6-O7 -9°; C5-C6-O8-H25 179°     0.012
3          O1-C2-C3-C4 9°; C2-C3-C4-C5 65°; C3-C4-C5-C6 57°; C4-C5-C6-O7 76°; C5-C6-O8-H25 179°     0.017
4          O1-C2-C3-C4 -5°; C2-C3-C4-C5 164°; C3-C4-C5-C6 -64°; C4-C5-C6-O7 97°; C5-C6-O8-H25 178°  0.031
5          O1-C2-C3-C4 3°; C2-C3-C4-C5 69°; C3-C4-C5-C6 -172°; C4-C5-C6-O7 6°; C5-C6-O8-H25 -178°   0.037

### O=CC[C@@H](CC(=O)O)c1ccc([N+](=O)[O-])cc1

conformer  shape                                                                                      relative energy (eV)
1          O1-C2-C3-C4 2°; C2-C3-C4-C5 70°; C3-C4-C5-C6 -169°; C4-C5-C6-O7 17°; C5-C6-O8-H24 -178°    0.000
2          O1-C2-C3-C4 -9°; C2-C3-C4-C5 167°; C3-C4-C5-C6 -172°; C4-C5-C6-O7 23°; C5-C6-O8-H24 -178°  0.022
3          O1-C2-C3-C4 6°; C2-C3-C4-C5 -59°; C3-C4-C5-C6 -66°; C4-C5-C6-O7 -1°; C5-C6-O8-H24 179°     0.023
4          O1-C2-C3-C4 -8°; C2-C3-C4-C5 163°; C3-C4-C5-C6 -68°; C4-C5-C6-O7 89°; C5-C6-O8-H24 177°    0.040
5          O1-C2-C3-C4 6°; C2-C3-C4-C5 -56°; C3-C4-C5-C6 -164°; C4-C5-C6-O7 18°; C5-C6-O8-H24 -179°   0.053

### O=CC[C@@H](CC(F)(F)F)Oc1ccccc1

conformer  shape                                                                                       relative energy (eV)
1          O1-C2-C3-C4 -15°; C2-C3-C4-C5 169°; C3-C4-C5-C6 -84°; C4-C5-C6-F7 61°; C3-C4-O10-C11 159°   0.000
2          O1-C2-C3-C4 144°; C2-C3-C4-C5 180°; C3-C4-C5-C6 -85°; C4-C5-C6-F7 180°; C3-C4-O10-C11 162°  0.020
3          O1-C2-C3-C4 24°; C2-C3-C4-C5 100°; C3-C4-C5-C6 -68°; C4-C5-C6-F7 63°; C3-C4-O10-C11 73°     0.021
4          O1-C2-C3-C4 7°; C2-C3-C4-C5 66°; C3-C4-C5-C6 46°; C4-C5-C6-F7 169°; C3-C4-O10-C11 76°       0.027
5          O1-C2-C3-C4 -15°; C2-C3-C4-C5 162°; C3-C4-C5-C6 54°; C4-C5-C6-F7 -63°; C3-C4-O10-C11 157°   0.046